# Enthalpies of isomers, computed (isolated molecules, 298.15 K)

## C2H3N3 (±0.6 kJ/mol)

| isomer | relative enthalpy (kJ/mol) |
| --- | --- |
| N#C/C=N\N | 0.0 |
| N#C/C=N/N | 10.3 |

## C6H4BrF (±1.5 kJ/mol)

| isomer | relative enthalpy (kJ/mol) |
| --- | --- |
| Fc1ccc(Br)cc1 | 0.0 |
| Fc1ccccc1Br | 6.5 |

## C10H22FN2PS (±1 kJ/mol)

| isomer | relative enthalpy (kJ/mol) |
| --- | --- |
| CC[P@](CNC)[C@]1(S)CCCN[C@@]1(C)F | 0.0 |
| CC[P@](CNC)[C@@]1(S)CCCN[C@]1(C)F | 4.0 |
| CC[P@](CNC)[C@]1(S)CCCN[C@]1(C)F | 12.6 |
| CC[P@](CNC)[C@@]1(S)CCCN[C@@]1(C)F | 14.7 |

## C15H26O4 (±1.2 kJ/mol)

| isomer | relative enthalpy (kJ/mol) |
| --- | --- |
| C[C@]1(O)CCC[C@H](O[C@H]2OCC[C@@H]3CCOC[C@@H]32)C1 | 0.0 |
| C[C@]1(O)CCC[C@H](O[C@@H]2OCC[C@H]3CCOC[C@@H]32)C1 | 8.6 |
| C[C@]1(O)CCC[C@H](O[C@H]2OCC[C@H]3CCOC[C@H]32)C1 | 12.4 |
| C[C@]1(O)CCC[C@@H](O[C@H]2OCC[C@H]3CCOC[C@@H]32)C1 | 12.9 |

## C14H12N2O (±1.1 kJ/mol)

| isomer | relative enthalpy (kJ/mol) |
| --- | --- |
| C(=C\c1ccncc1)/C=N/Oc1ccccc1 | 0.0 |
| C(/C=C/c1ccncc1)=N/Oc1ccccc1 | 3.5 |
| C(=C/c1ccncc1)/C=N/Oc1ccccc1 | 11.0 |
| C(=C/c1ccncc1)/C=N\Oc1ccccc1 | 14.9 |

## C9H6ClNO (±2 kJ/mol)

| isomer | relative enthalpy (kJ/mol) |
| --- | --- |
| Oc1ccc2ccc(Cl)cc2n1 | 0.0 |
| Oc1ccc2ccc(Cl)nc2c1 | 29.4 |
| O=Cc1cccc2cc(Cl)[nH]c12 | 46.8 |
| O=Cc1c[nH]c2cc(Cl)ccc12 | 51.5 |
| O=Cc1ccc2c(Cl)c[nH]c2c1 | 64.6 |
| Clc1ccc(-c2ccncc2)o1 | 137.1 |